**Reaction energies (computed, isolated molecules, 298.15 K, machine-learned potential, ±0.03 eV)**

reaction: heat of reaction (eV) | Gibbs energy of reaction (eV)
- Cc1cccc([SiH3])c1 + chlorine, ClCl = Cc1ccc(Cl)c([SiH3])c1 + hydrogen chloride, Cl: -1.333 | -1.284
- Cc1cccc([SiH3])c1 + chlorine, ClCl = Cc1cccc([SiH3])c1Cl + hydrogen chloride, Cl: -1.368 | -1.288
- Cc1cccc([SiH3])c1 + nitric acid, O[N+](=O)[O-] = Cc1ccc([N+](=O)[O-])c([SiH3])c1 + water, O: -1.446 | -1.336
- Cc1cccc([SiH3])c1 + nitric acid, O[N+](=O)[O-] = Cc1cc([SiH3])cc([N+](=O)[O-])c1 + water, O: -1.326 | -1.267